## Proton affinities (calculated, isolated molecules, 298.15 K, ±0.02 eV)

### CC(=O)Nc1cc(=O)[nH]c(=O)[nH]1

ion formed: atom, proton affinity (eV)
CC(=[OH+])Nc1cc(=O)[nH]c(=O)[nH]1: O, 8.245

### CC(=O)c1cc(=O)[nH]c(=O)[nH]1

CC(=[OH+])c1cc(=O)[nH]c(=O)[nH]1: O, 7.823

### COC(=O)c1cc(=O)[nH]c(=O)[nH]1

COC(=[OH+])c1cc(=O)[nH]c(=O)[nH]1: O, 7.827
C[OH+]C(=O)c1cc(=O)[nH]c(=O)[nH]1: O, 6.932

### COc1ccc(-c2cc(=O)[nH]c(=O)[nH]2)cc1

C[OH+]c1ccc(-c2cc(=O)[nH]c(=O)[nH]2)cc1: O, 7.712

### CP(C)c1cc(=O)[nH]c(=O)[nH]1

C[PH+](C)c1cc(=O)[nH]c(=O)[nH]1: P, 9.049

### CS(=O)(=O)c1cc(=O)[nH]c(=O)[nH]1

CS(=O)(=[OH+])c1cc(=O)[nH]c(=O)[nH]1: O, 7.685

### CS(=O)c1cc(=O)[nH]c(=O)[nH]1

CS(=[OH+])c1cc(=O)[nH]c(=O)[nH]1: O, 8.435

### CSc1cc(=O)[nH]c(=O)[nH]1

C[SH+]c1cc(=O)[nH]c(=O)[nH]1: S, 7.652

### N#CCc1cc(=O)[nH]c(=O)[nH]1

[NH+]#CCc1cc(=O)[nH]c(=O)[nH]1: N, 7.671